Calculated bond dissociation enthalpies (gas phase, 298.15 K, ±0.5 kcal/mol)

**CN(C)CCC(C)(C)C**

bond	radicals formed	bond dissociation enthalpy (kcal/mol)
C-H	[CH2]C(C)(C)CCN(C)C + [H]	101.7
C-H	CN(C)C[CH]C(C)(C)C + [H]	98.3
C-H	[CH2]N(C)CCC(C)(C)C + [H]	92.0
C-H	CN(C)[CH]CC(C)(C)C + [H]	91.0
C-C	C[C](C)CCN(C)C + [CH3]	85.8
C-C	[CH2]CN(C)C + C[C](C)C	84.9
C-C	[CH2]N(C)C + [CH2]C(C)(C)C	80.0
C-N	C[N]C + [CH2]CC(C)(C)C	77.9
C-N	[CH3] + C[N]CCC(C)(C)C	77.8

**CC(=O)CC(C)CC=O**

bond	radicals formed	bond dissociation enthalpy (kcal/mol)
C-H	[CH2]C(CC=O)CC(C)=O + [H]	102.2
C-H	C[C](CC=O)CC(C)=O + [H]	96.4
C-H	[CH2]C(=O)CC(C)CC=O + [H]	96.3
C-H	CC(=O)[CH]C(C)CC=O + [H]	91.7
C-H	CC(=O)CC(C)[CH]C=O + [H]	90.4
C-H	CC(=O)CC(C)C[C]=O + [H]	88.8
C-C	CC(=O)C[CH]CC=O + [CH3]	88.2
C-C	[CH3] + CC(C[C]=O)CC=O	84.9
C-C	C[C]=O + [CH2]C(C)CC=O	84.0
C-C	[CH2]C(C)CC(C)=O + [CH]=O	83.9
C-C	[CH2]C(C)=O + C[CH]CC=O	82.8
C-C	C[CH]CC(C)=O + [CH2]C=O	81.6

**CC1CC(N)CCC1N**

bond	radicals formed	bond dissociation enthalpy (kcal/mol)
C-H	[CH2]C1CC(N)CCC1N + [H]	102.1
N-H	CC1CC([NH])CCC1N + [H]	100.6
C-H	CC1CC(N)[CH]CC1N + [H]	100.2
N-H	CC1CC(N)CCC1[NH] + [H]	100.1
C-H	CC1[CH]C(N)CCC1N + [H]	100.1
C-H	CC1CC(N)C[CH]C1N + [H]	99.8
C-H	C[C]1CC(N)CCC1N + [H]	98.6
C-H	CC1C[C](N)CCC1N + [H]	92.5
C-H	CC1CC(N)CC[C]1N + [H]	91.7
C-C	[CH3] + NC1[CH]CC(N)CC1	89.4
C-N	CC1C[CH]CCC1N + [NH2]	87.1
C-N	CC1[CH]CCC(N)C1 + [NH2]	86.6

**COC(=O)C(C)C**

bond	radicals formed	bond dissociation enthalpy (kcal/mol)
C-H	[CH2]C(C)C(=O)OC + [H]	102.1
C-O	C[O] + CC(C)[C]=O	99.9
C-H	[CH2]OC(=O)C(C)C + [H]	99.3
C-C	CO[C]=O + C[CH]C	91.8
C-H	COC(=O)[C](C)C + [H]	90.2
C-O	[CH3] + CC(C)C([O])=O	87.1
C-C	C[CH]C(=O)OC + [CH3]	82.4